Calculated conformers (gas phase, atoms numbered as in the SMILES, hydrogens last, from a machine-learned potential, ±0.1 kcal/mol):

C=CN1CSC[C@@H]2CC[C@H](Cl)S[C@H]21:

conformer: shape | energy above the lowest (kcal/mol)
- 1: C1-C2-N3-C4 10°; C6 on C7 equatorial; Cl11 on C10 axial; N3 on C13 equatorial | 0.00
- 2: C1-C2-N3-C4 -4°; C6 on C7 equatorial; Cl11 on C10 axial; N3 on C13 equatorial | 0.73
- 3: C1-C2-N3-C4 -144°; C6 on C7 equatorial; Cl11 on C10 axial; N3 on C13 equatorial | 2.34
- 4: C1-C2-N3-C4 8°; C6 on C7 equatorial; Cl11 on C10 axial; N3 on C13 equatorial | 4.51
- 5: C1-C2-N3-C4 -158°; C6 on C7 equatorial; Cl11 on C10 axial; N3 on C13 equatorial | 5.15

C=CN1CSc2noc(/N=N/c3nnon3)c2[C@@H]1[P@@](C)COC:

- 1: C1-C2-N3-C4 -147°; O8-C9-N10-N11 -4°; N10-N11-C12-N13 -164°; C17-C18-P19-C20 55°; C18-P19-C21-O22 -53° | 0.00
- 2: C1-C2-N3-C4 5°; O8-C9-N10-N11 -4°; N10-N11-C12-N13 -3°; C17-C18-P19-C20 -138°; C18-P19-C21-O22 -53° | 0.13
- 3: C1-C2-N3-C4 -146°; O8-C9-N10-N11 -2°; N10-N11-C12-N13 6°; C17-C18-P19-C20 41°; C18-P19-C21-O22 55° | 0.31
- 4: C1-C2-N3-C4 -147°; O8-C9-N10-N11 -3°; N10-N11-C12-N13 165°; C17-C18-P19-C20 85°; C18-P19-C21-O22 94° | 0.93
- 5: C1-C2-N3-C4 7°; O8-C9-N10-N11 -2°; N10-N11-C12-N13 171°; C17-C18-P19-C20 86°; C18-P19-C21-O22 94° | 1.61